Computed enthalpies of homolysis (gas phase, 298.15 K, some bonds left out, ±0.5 kcal/mol):

CC(=O)ON=CCN

| bond | radicals formed | enthalpy of homolysis (kcal/mol) |
| --- | --- | --- |
| C-C | methyl radical ([CH3]) + NCC=NO[C]=O | 92.2 |
| C-O | acetyl radical (C[C]=O) + NCC=N[O] | 72.7 |
| N-O | CC([O])=O + [N]=CCN | 50.2 |
| C-C | [CH]=NOC(C)=O + [CH2]N | 89.9 |
| C-N | [CH2]C=NOC(C)=O + amino radical ([NH2]) | 72.2 |
| C-H | [CH2]C(=O)ON=CCN + hydrogen atom ([H]) | 98.5 |
| C-H | CC(=O)ON=C[CH]N + hydrogen atom ([H]) | 78.1 |
| N-H | CC(=O)ON=CC[NH] + hydrogen atom ([H]) | 101.2 |

CC(=O)ON=CCO

| bond | radicals formed | enthalpy of homolysis (kcal/mol) |
| --- | --- | --- |
| C-C | methyl radical ([CH3]) + O=[C]ON=CCO | 93.0 |
| C-O | acetyl radical (C[C]=O) + [O]N=CCO | 73.7 |
| N-O | CC([O])=O + [N]=CCO | 51.4 |
| C-C | [CH]=NOC(C)=O + [CH2]O | 93.7 |
| C-O | [CH2]C=NOC(C)=O + hydroxyl radical ([OH]) | 80.3 |
| C-H | [CH2]C(=O)ON=CCO + hydrogen atom ([H]) | 98.6 |
| C-H | CC(=O)ON=C[CH]O + hydrogen atom ([H]) | 77.6 |
| O-H | CC(=O)ON=CC[O] + hydrogen atom ([H]) | 106.9 |